Reaction energies, computed (isolated molecules, 298.15 K, ±0.7 kcal/mol):

reaction: type | heat of reaction (kcal/mol) | ΔG (kcal/mol)
OCC(CC(F)F)C1CC1 + hydrogen ([H][H]) ⇌ CC(C)C(CO)CC(F)F: opening of the three-membered ring with hydrogen | -35.1 | -26.8
OCC(CC(F)F)C1CC1 + chlorine (ClCl) ⇌ OC(Cl)C(CC(F)F)C1CC1 + hydrogen chloride (Cl): chlorination of a saturated carbon | -34.6 | -33.7
OCC(CC(F)F)C1CC1 + methane (C) ⇌ CC(CO)C1CC1 + CC(F)F: exchange of groups with methane | 1.5 | -0.5
OCC(CC(F)F)C1CC1 + chlorine (ClCl) ⇌ OCC(CC(F)(F)Cl)C1CC1 + hydrogen chloride (Cl): chlorination of a saturated carbon | -30.0 | -29.0
C=CC(C)CS + methane (C) ⇌ ethylene (C=C) + CC(C)CS: exchange of groups with methane | 5.3 | 4.5
C=CC(C)CS + 1,3-butadiene (C=CC=C) ⇌ CC(CS)C1CC=CCC1: Diels-Alder reaction with 1,3-butadiene | -37.8 | -22.7
C=CC(C)CS + hydrogen bromide (Br) ⇌ CC(CS)CCBr: addition of hydrogen bromide to the C=C bond | -16.5 | -5.4
C=CC(C)CS + hydrogen bromide (Br) ⇌ CC(Br)C(C)CS: addition of hydrogen bromide to the C=C bond | -19.7 | -8.4
c1ccc(OC2COCO2)cc1 + nitric acid (O[N+](=O)[O-]) ⇌ O=[N+]([O-])c1cccc(OC2COCO2)c1 + water (O): nitration of the aromatic ring with nitric acid | -30.3 | -28.9
c1ccc(OC2COCO2)cc1 + nitric acid (O[N+](=O)[O-]) ⇌ O=[N+]([O-])c1ccc(OC2COCO2)cc1 + water (O): nitration of the aromatic ring with nitric acid | -31.2 | -29.7
c1ccc(OC2COCO2)cc1 + chlorine (ClCl) ⇌ Clc1cccc(OC2COCO2)c1 + hydrogen chloride (Cl): chlorination of the aromatic ring | -29.3 | -28.7
c1ccc(OC2COCO2)cc1 + chlorine (ClCl) ⇌ ClC1OCC(Oc2ccccc2)O1 + hydrogen chloride (Cl): chlorination of a saturated carbon | -34.3 | -33.6